Computed enthalpies of isomers (isolated molecules, 298.15 K, from a machine-learned potential, ±2 kJ/mol):

**C5H5BN2O3**

isomer,enthalpy above the lowest of these (kJ/mol)
O=C(B(O)O)c1ccnnc1,13
N#CCc1cc(B(O)O)on1,11
O=Cc1ccc(B(O)O)nn1,0

**C6H14N2OSi**

isomer,enthalpy above the lowest of these (kJ/mol)
C=CCCNC(=O)[C@H](N)[SiH3],4
C=CC[C@H](N)C(=O)NC[SiH3],0